Computed electron affinities of radicals (isolated molecules, 298.15 K, from a machine-learned potential, ±0.5 kcal/mol):

radical: anion; electron affinity (kcal/mol)
[O]CC=COC[SiH3]: [O-]CC=COC[SiH3]; 45.9
[O]C=COCC(F)(F)F: [O-]C=COCC(F)(F)F; 46.1
C#CC=CO[C](C=C)C(=O)O: C#CC=CO[C-](C=C)C(=O)O; 49.3
C#CC(C=C)OC=CC([NH])=O: C#CC(C=C)OC=CC([NH-])=O; 66.7
O=CC=COC[S]: O=CC=COC[S-]; 69.2
[C]#CC(C=C)OC=C: [C-]#CC(C=C)OC=C; 79.1
[O]B(O)COC=CC(F)(F)F: [O-]B(O)COC=CC(F)(F)F; 82.9
[C]#CC=COC(C=C)C(=O)O: [C-]#CC=COC(C=C)C(=O)O; 84.9
[C]#CC(C=C)OC=CC(N)=O: [C-]#CC(C=C)OC=CC(N)=O; 88.6
C#CC=COC(C=C)C([O])=O: C#CC=COC(C=C)C(=O)[O-]; 94.8